**Reaction enthalpies from bond strengths, computed (gas phase, 298.15 K, bond dissociation enthalpies in kJ/mol, ±1.9 kJ/mol)**

CC(O)(O)C1CO1 + Br → CBr + OC(O)C1CO1; broken C-C in CC(O)(O)C1CO1 372.5, Br-H in Br 364.7; formed C-Br in CBr 293.5, C-H in OC(O)C1CO1 397.6; ΔH 737.2 - 691.1 = 46.1 kJ/mol